## Calculated enthalpies of isomers (gas phase, 298.15 K)

### C12H21N7O3S (±1.4 kJ/mol)

{"isomer": "CN[C@H]1CCCC[C@H]1NC(=O)NNc1cc(S(N)(=O)=O)ncn1", "delta_h_relative_to_the_lowest_isomer_listed_kj_per_mol": 0}
{"isomer": "CN[C@H]1CCCC[C@@H]1NC(=O)NNc1cc(S(N)(=O)=O)ncn1", "delta_h_relative_to_the_lowest_isomer_listed_kj_per_mol": 4}

### C11H20BN3O3S (±1.2 kJ/mol)

{"isomer": "NC(=O)N1CCC[C@H]2[C@H]3CCS[C@H](B(O)O)[C@H]3N[C@H]21", "delta_h_relative_to_the_lowest_isomer_listed_kj_per_mol": 0}
{"isomer": "NC(=O)N1CCC[C@H]2[C@H]3CCS[C@@H](B(O)O)[C@H]3N[C@@H]21", "delta_h_relative_to_the_lowest_isomer_listed_kj_per_mol": 14}
{"isomer": "NC(=O)N1CCC[C@H]2[C@H]3CCS[C@@H](B(O)O)[C@H]3N[C@H]21", "delta_h_relative_to_the_lowest_isomer_listed_kj_per_mol": 2}
{"isomer": "NC(=O)N1CCC[C@H]2[C@H]3CCS[C@H](B(O)O)[C@H]3N[C@@H]21", "delta_h_relative_to_the_lowest_isomer_listed_kj_per_mol": 14}

### C8H13NO2 (±0.9 kJ/mol)

{"isomer": "CN(/C=C/[C@H]1CO1)C[C@H]1CO1", "delta_h_relative_to_the_lowest_isomer_listed_kj_per_mol": 0}
{"isomer": "CN(/C=C/[C@H]1CO1)C[C@@H]1CO1", "delta_h_relative_to_the_lowest_isomer_listed_kj_per_mol": 1}
{"isomer": "CN(/C=C\\[C@H]1CO1)C[C@H]1CO1", "delta_h_relative_to_the_lowest_isomer_listed_kj_per_mol": 15}
{"isomer": "CN(/C=C\\[C@H]1CO1)C[C@@H]1CO1", "delta_h_relative_to_the_lowest_isomer_listed_kj_per_mol": 14}

### C7H10O4 (±0.9 kJ/mol)

{"isomer": "C/C(=C/CC(=O)O)CC(=O)O", "delta_h_relative_to_the_lowest_isomer_listed_kj_per_mol": 0}
{"isomer": "C/C(=C\\CC(=O)O)CC(=O)O", "delta_h_relative_to_the_lowest_isomer_listed_kj_per_mol": 5}

### C12H11F2NO2 (±3 kJ/mol)

{"isomer": "N#Cc1ccc([C@H](O)CC(=O)CC(F)F)cc1", "delta_h_relative_to_the_lowest_isomer_listed_kj_per_mol": 136}
{"isomer": "O=C1NC(=O)[C@H](C(F)F)[C@H]1Cc1ccccc1", "delta_h_relative_to_the_lowest_isomer_listed_kj_per_mol": 0}
{"isomer": "O=[N+]([O-])c1ccc([C@H]2CCC=C2C(F)F)cc1", "delta_h_relative_to_the_lowest_isomer_listed_kj_per_mol": 406}

### C6H7NS2 (±1.7 kJ/mol)

{"isomer": "CSc1cnccc1S", "delta_h_relative_to_the_lowest_isomer_listed_kj_per_mol": 17}
{"isomer": "CSc1ccc(S)cn1", "delta_h_relative_to_the_lowest_isomer_listed_kj_per_mol": 14}
{"isomer": "CSc1cccc(S)n1", "delta_h_relative_to_the_lowest_isomer_listed_kj_per_mol": 0}
{"isomer": "CSc1ccncc1S", "delta_h_relative_to_the_lowest_isomer_listed_kj_per_mol": 25}
{"isomer": "CSc1cncc(S)c1", "delta_h_relative_to_the_lowest_isomer_listed_kj_per_mol": 28}
{"isomer": "CC#CCSSCC#N", "delta_h_relative_to_the_lowest_isomer_listed_kj_per_mol": 182}

### C6H10O2Si (±1.7 kJ/mol)

{"isomer": "C=C[C@H]1C(=O)OC[C@@H]1[SiH3]", "delta_h_relative_to_the_lowest_isomer_listed_kj_per_mol": 0}
{"isomer": "CC(=O)OC1=C[C@H]([SiH3])C1", "delta_h_relative_to_the_lowest_isomer_listed_kj_per_mol": 71}
{"isomer": "CC#CCC(=O)[C@H](O)[SiH3]", "delta_h_relative_to_the_lowest_isomer_listed_kj_per_mol": 136}
{"isomer": "OCCc1ccc([SiH3])o1", "delta_h_relative_to_the_lowest_isomer_listed_kj_per_mol": 23}
{"isomer": "COC(=O)C=C=CC[SiH3]", "delta_h_relative_to_the_lowest_isomer_listed_kj_per_mol": 97}

### C10H19NO (±0.9 kJ/mol)

{"isomer": "C/N=C(\\CCC(C)=O)C(C)(C)C", "delta_h_relative_to_the_lowest_isomer_listed_kj_per_mol": 0}
{"isomer": "C/N=C(/CCC(C)=O)C(C)(C)C", "delta_h_relative_to_the_lowest_isomer_listed_kj_per_mol": 12}